Conformers, computed (isolated molecules, atoms numbered as in the SMILES, hydrogens last, ±0.1 kcal/mol):

**O=C1NC(=O)[C@@H](c2ccco2)[C@@H]1[C@H]1CO1**

{"conformer": "1", "shape": "C4-C6-C7-C8 -116°; C6-C12-C13-C14 -137°", "delta_e_kcal_per_mol": 0.00}
{"conformer": "2", "shape": "C4-C6-C7-C8 -11°; C6-C12-C13-C14 -139°", "delta_e_kcal_per_mol": 0.11}
{"conformer": "3", "shape": "C4-C6-C7-C8 -118°; C6-C12-C13-C14 -32°", "delta_e_kcal_per_mol": 0.88}
{"conformer": "4", "shape": "C4-C6-C7-C8 -14°; C6-C12-C13-C14 -32°", "delta_e_kcal_per_mol": 1.45}
{"conformer": "5", "shape": "C4-C6-C7-C8 -1°; C6-C12-C13-C14 88°", "delta_e_kcal_per_mol": 2.55}

**O=C1NC(=O)[C@@H](c2ccco2)[C@H]1[C@@H]1CO1**

{"conformer": "1", "shape": "C4-C6-C7-C8 15°; C6-C12-C13-C14 146°", "delta_e_kcal_per_mol": 0.00}
{"conformer": "2", "shape": "C4-C6-C7-C8 -133°; C6-C12-C13-C14 153°", "delta_e_kcal_per_mol": 1.21}
{"conformer": "3", "shape": "C4-C6-C7-C8 -121°; C6-C12-C13-C14 -73°", "delta_e_kcal_per_mol": 2.05}
{"conformer": "4", "shape": "C4-C6-C7-C8 10°; C6-C12-C13-C14 -96°", "delta_e_kcal_per_mol": 2.10}

**COC(=O)c1ccc(C(N)=O)s1**

{"conformer": "1", "shape": "C1-O2-C3-O4 0°; O2-C3-C5-C6 -180°; C7-C8-C9-N10 7°; C8-C9-N10-H18 173°", "delta_e_kcal_per_mol": 0.00}
{"conformer": "2", "shape": "C1-O2-C3-O4 0°; O2-C3-C5-C6 -180°; C7-C8-C9-N10 -169°; C8-C9-N10-H18 19°", "delta_e_kcal_per_mol": 0.06}
{"conformer": "3", "shape": "C1-O2-C3-O4 0°; O2-C3-C5-C6 0°; C7-C8-C9-N10 -180°; C8-C9-N10-H18 -178°", "delta_e_kcal_per_mol": 0.17}
{"conformer": "4", "shape": "C1-O2-C3-O4 0°; O2-C3-C5-C6 0°; C7-C8-C9-N10 -9°; C8-C9-N10-H18 -19°", "delta_e_kcal_per_mol": 0.49}

**COC(=O)C(=O)C(=O)C(F)F**

{"conformer": "1", "shape": "C1-O2-C3-O4 0°; O2-C3-C5-O6 -10°; C3-C5-C7-O8 127°; C5-C7-C9-F10 -144°", "delta_e_kcal_per_mol": 0.00}
{"conformer": "2", "shape": "C1-O2-C3-O4 0°; O2-C3-C5-O6 -42°; C3-C5-C7-O8 -38°; C5-C7-C9-F10 -59°", "delta_e_kcal_per_mol": 0.10}
{"conformer": "3", "shape": "C1-O2-C3-O4 0°; O2-C3-C5-O6 -139°; C3-C5-C7-O8 33°; C5-C7-C9-F10 177°", "delta_e_kcal_per_mol": 0.40}
{"conformer": "4", "shape": "C1-O2-C3-O4 0°; O2-C3-C5-O6 -8°; C3-C5-C7-O8 114°; C5-C7-C9-F10 112°", "delta_e_kcal_per_mol": 1.53}
{"conformer": "5", "shape": "C1-O2-C3-O4 0°; O2-C3-C5-O6 173°; C3-C5-C7-O8 118°; C5-C7-C9-F10 -16°", "delta_e_kcal_per_mol": 2.02}

**C=CO[C@@H](/C=C\c1ccccc1)[N+](=O)[O-]**

{"conformer": "1", "shape": "C1-C2-O3-C4 3°; C2-O3-C4-C5 172°; O3-C4-C5-C6 -131°; C5-C6-C7-C8 139°; O3-C4-N13-O14 146°", "delta_e_kcal_per_mol": 0.00}
{"conformer": "2", "shape": "C1-C2-O3-C4 165°; C2-O3-C4-C5 169°; O3-C4-C5-C6 -129°; C5-C6-C7-C8 137°; O3-C4-N13-O14 -26°", "delta_e_kcal_per_mol": 1.90}
{"conformer": "3", "shape": "C1-C2-O3-C4 173°; C2-O3-C4-C5 170°; O3-C4-C5-C6 -129°; C5-C6-C7-C8 137°; O3-C4-N13-O14 156°", "delta_e_kcal_per_mol": 1.90}
{"conformer": "4", "shape": "C1-C2-O3-C4 -3°; C2-O3-C4-C5 84°; O3-C4-C5-C6 -131°; C5-C6-C7-C8 -42°; O3-C4-N13-O14 144°", "delta_e_kcal_per_mol": 2.18}

**NN[C@@]12CC[C@@H](C[N+](=O)[O-])O[C@@H]1CCSC2**

{"conformer": "1", "shape": "H17-N1-N2-C3 -149°; N1-N2-C3-C4 68°; C5-C6-C7-N8 -176°; C6-C7-N8-O9 -129°; N2 on C3 axial; C16 on C3 equatorial; C7 on C6 equatorial; C13 on C12 axial; N2 on C3 equatorial; C4 on C3 axial; O11 on C12 equatorial", "delta_e_kcal_per_mol": 0.00}
{"conformer": "2", "shape": "H17-N1-N2-C3 39°; N1-N2-C3-C4 -175°; C5-C6-C7-N8 75°; C6-C7-N8-O9 115°; N2 on C3 axial; C16 on C3 equatorial; C7 on C6 equatorial; C13 on C12 axial; N2 on C3 equatorial; C4 on C3 axial; O11 on C12 equatorial", "delta_e_kcal_per_mol": 2.69}
{"conformer": "3", "shape": "H17-N1-N2-C3 -84°; N1-N2-C3-C4 67°; C5-C6-C7-N8 -57°; C6-C7-N8-O9 -70°", "delta_e_kcal_per_mol": 3.20}
{"conformer": "4", "shape": "H17-N1-N2-C3 84°; N1-N2-C3-C4 -65°; C5-C6-C7-N8 66°; C6-C7-N8-O9 94°", "delta_e_kcal_per_mol": 3.50}
{"conformer": "5", "shape": "H17-N1-N2-C3 -151°; N1-N2-C3-C4 70°; C5-C6-C7-N8 179°; C6-C7-N8-O9 67°", "delta_e_kcal_per_mol": 4.35}